**Conformers of O=C(C[C@@H]1CO1)[C@@H](O)c1ccco1, calculated (isolated molecules, atoms numbered as in the SMILES, hydrogens last, ±0.4 kJ/mol)**

| conformer | shape | energy above the lowest (kJ/mol) |
| --- | --- | --- |
| 1 | O1-C2-C3-C4 -61°; C2-C3-C4-C5 -94°; O1-C2-C7-O8 0°; C2-C7-O8-H20 -2°; C2-C7-C9-C10 -89°; hydrogen bond O8-H···O1 1.97 Å | 0.00 |
| 2 | O1-C2-C3-C4 99°; C2-C3-C4-C5 143°; O1-C2-C7-O8 -1°; C2-C7-O8-H20 3°; C2-C7-C9-C10 123°; hydrogen bond O8-H···O1 2.00 Å | 1.29 |
| 3 | O1-C2-C3-C4 28°; C2-C3-C4-C5 149°; O1-C2-C7-O8 2°; C2-C7-O8-H20 -4°; C2-C7-C9-C10 -101°; hydrogen bond O8-H···O1 1.97 Å | 2.90 |
| 4 | O1-C2-C3-C4 6°; C2-C3-C4-C5 -96°; O1-C2-C7-O8 2°; C2-C7-O8-H20 -3°; C2-C7-C9-C10 -96°; hydrogen bond O8-H···O1 1.96 Å | 3.11 |